## Conformers of C[C@@]1(C(F)F)[C@@H](/C=N/O)CNC[C@H]2CSCC[C@@H]21, calculated (isolated molecules, atoms numbered as in the SMILES, hydrogens last, ±0.1 kcal/mol)

{"conformer": "1", "shape": "C1-C2-C3-F4 -47°; C2-C6-C7-N8 -105°; C7-N8-O9-H25 179°", "relative_energy_kcal_per_mol": 0.00}
{"conformer": "2", "shape": "C1-C2-C3-F4 60°; C2-C6-C7-N8 -108°; C7-N8-O9-H25 180°", "relative_energy_kcal_per_mol": 1.16}
{"conformer": "3", "shape": "C1-C2-C3-F4 -179°; C2-C6-C7-N8 104°; C7-N8-O9-H25 -178°", "relative_energy_kcal_per_mol": 1.19}
{"conformer": "4", "shape": "C1-C2-C3-F4 59°; C2-C6-C7-N8 120°; C7-N8-O9-H25 -180°", "relative_energy_kcal_per_mol": 2.34}
{"conformer": "5", "shape": "C1-C2-C3-F4 -175°; C2-C6-C7-N8 -112°; C7-N8-O9-H25 179°", "relative_energy_kcal_per_mol": 2.44}